Computed electron affinities of radicals (gas phase, 298.15 K, ±0.5 kcal/mol)

{"radical": "[C]#Cc1ccc(N)cc1", "anion": "[C-]#Cc1ccc(N)cc1", "electron_affinity_kcal_per_mol": 65.4}
{"radical": "C#Cc1ccc([NH])cc1", "anion": "C#Cc1ccc([NH-])cc1", "electron_affinity_kcal_per_mol": 45.9}